Conformers, computed (isolated molecules, atoms numbered as in the SMILES, hydrogens last, ±0.4 kJ/mol):

OCc1ccc2c(Cc3ccccc3)c[nH]c2c1:

conformer: shape | relative energy (kJ/mol)
1: H19-O1-C2-C3 -54°; O1-C2-C3-C4 135°; C6-C7-C8-C9 -180°; C7-C8-C9-C10 90° | 0.00
2: H19-O1-C2-C3 47°; O1-C2-C3-C4 59°; C6-C7-C8-C9 59°; C7-C8-C9-C10 44° | 0.20
3: H19-O1-C2-C3 -56°; O1-C2-C3-C4 140°; C6-C7-C8-C9 -56°; C7-C8-C9-C10 -47° | 0.21
4: H19-O1-C2-C3 -50°; O1-C2-C3-C4 123°; C6-C7-C8-C9 179°; C7-C8-C9-C10 84° | 0.32
5: H19-O1-C2-C3 48°; O1-C2-C3-C4 62°; C6-C7-C8-C9 59°; C7-C8-C9-C10 53° | 0.55

OCc1ccc2c(O)c[nH]c2c1:

1: H13-O1-C2-C3 -48°; O1-C2-C3-C4 96°; C6-C7-O8-H18 0° | 0.00
2: H13-O1-C2-C3 -48°; O1-C2-C3-C4 101°; C6-C7-O8-H18 -180° | 0.23
3: H13-O1-C2-C3 -179°; O1-C2-C3-C4 -179°; C6-C7-O8-H18 -180° | 2.51
4: H13-O1-C2-C3 172°; O1-C2-C3-C4 -54°; C6-C7-O8-H18 8° | 4.48
5: H13-O1-C2-C3 171°; O1-C2-C3-C4 -56°; C6-C7-O8-H18 -179° | 5.62